## Computed conformers (isolated molecules, atoms numbered as in the SMILES, hydrogens last, ±0.004 eV)

### C=CC[C@@H](CS)[C@@H]1CC[C@@H](Cl)C[C@@]1(O)C(C)C

{"conformer": "1", "shape": "C1-C2-C3-C4 123°; C2-C3-C4-C5 171°; C3-C4-C5-S6 62°; C4-C5-S6-H26 85°; C3-C4-C7-C8 -54°; C4 on C7 equatorial; Cl11 on C10 equatorial; O14 on C13 axial; C15 on C13 equatorial", "relative_energy_ev": 0.000}
{"conformer": "2", "shape": "C1-C2-C3-C4 -102°; C2-C3-C4-C5 -179°; C3-C4-C5-S6 -59°; C4-C5-S6-H26 -154°; C3-C4-C7-C8 -62°; C4 on C7 equatorial; Cl11 on C10 equatorial; O14 on C13 axial; C15 on C13 equatorial", "relative_energy_ev": 0.070}
{"conformer": "3", "shape": "C1-C2-C3-C4 -102°; C2-C3-C4-C5 175°; C3-C4-C5-S6 61°; C4-C5-S6-H26 -143°; C3-C4-C7-C8 -62°; C4 on C7 equatorial; Cl11 on C10 equatorial; O14 on C13 axial; C15 on C13 equatorial", "relative_energy_ev": 0.090}
{"conformer": "4", "shape": "C1-C2-C3-C4 105°; C2-C3-C4-C5 -48°; C3-C4-C5-S6 -63°; C4-C5-S6-H26 -68°; C3-C4-C7-C8 74°; C4 on C7 equatorial; Cl11 on C10 equatorial; O14 on C13 axial; C15 on C13 equatorial", "relative_energy_ev": 0.173}
{"conformer": "5", "shape": "C1-C2-C3-C4 -101°; C2-C3-C4-C5 164°; C3-C4-C5-S6 -69°; C4-C5-S6-H26 80°; C3-C4-C7-C8 84°; C4 on C7 equatorial; Cl11 on C10 equatorial; O14 on C13 axial; C15 on C13 equatorial", "relative_energy_ev": 0.179}

### C=CC[C@@H](CS)[C@@H]1CC[C@H](Cl)C[C@@]1(O)C(C)C

{"conformer": "1", "shape": "C1-C2-C3-C4 122°; C2-C3-C4-C5 172°; C3-C4-C5-S6 -66°; C4-C5-S6-H26 -71°; C3-C4-C7-C8 -69°; C4 on C7 equatorial; Cl11 on C10 axial; O14 on C13 axial; C15 on C13 equatorial", "relative_energy_ev": 0.000}
{"conformer": "2", "shape": "C1-C2-C3-C4 -105°; C2-C3-C4-C5 177°; C3-C4-C5-S6 61°; C4-C5-S6-H26 89°; C3-C4-C7-C8 -55°; C4 on C7 equatorial; Cl11 on C10 axial; O14 on C13 axial; C15 on C13 equatorial", "relative_energy_ev": 0.059}
{"conformer": "3", "shape": "C1-C2-C3-C4 106°; C2-C3-C4-C5 64°; C3-C4-C5-S6 -159°; C4-C5-S6-H26 -72°; C3-C4-C7-C8 82°; C4 on C7 equatorial; Cl11 on C10 axial; O14 on C13 axial; C15 on C13 equatorial", "relative_energy_ev": 0.098}
{"conformer": "4", "shape": "C1-C2-C3-C4 102°; C2-C3-C4-C5 47°; C3-C4-C5-S6 59°; C4-C5-S6-H26 63°; C3-C4-C7-C8 -162°; C4 on C7 axial; Cl11 on C10 equatorial; O14 on C13 equatorial; C15 on C13 axial", "relative_energy_ev": 0.110}
{"conformer": "5", "shape": "C1-C2-C3-C4 119°; C2-C3-C4-C5 167°; C3-C4-C5-S6 -174°; C4-C5-S6-H26 79°; C3-C4-C7-C8 -81°", "relative_energy_ev": 0.135}

### C=CC[C@@H](CS)[C@@H]1CC[C@H](Cl)C[C@]1(O)C(C)C

{"conformer": "1", "shape": "C1-C2-C3-C4 -124°; C2-C3-C4-C5 159°; C3-C4-C5-S6 -69°; C4-C5-S6-H26 -61°; C3-C4-C7-C8 -84°; C4 on C7 equatorial; Cl11 on C10 axial; O14 on C13 equatorial; C15 on C13 axial", "relative_energy_ev": 0.000}
{"conformer": "2", "shape": "C1-C2-C3-C4 -121°; C2-C3-C4-C5 57°; C3-C4-C5-S6 -89°; C4-C5-S6-H26 -82°; C3-C4-C7-C8 -65°", "relative_energy_ev": 0.081}
{"conformer": "3", "shape": "C1-C2-C3-C4 114°; C2-C3-C4-C5 162°; C3-C4-C5-S6 -172°; C4-C5-S6-H26 -90°; C3-C4-C7-C8 -83°", "relative_energy_ev": 0.111}
{"conformer": "4", "shape": "C1-C2-C3-C4 -16°; C2-C3-C4-C5 158°; C3-C4-C5-S6 41°; C4-C5-S6-H26 174°; C3-C4-C7-C8 -72°; C4 on C7 axial; Cl11 on C10 equatorial; O14 on C13 axial; C15 on C13 equatorial", "relative_energy_ev": 0.120}
{"conformer": "5", "shape": "C1-C2-C3-C4 126°; C2-C3-C4-C5 118°; C3-C4-C5-S6 -61°; C4-C5-S6-H26 179°; C3-C4-C7-C8 -150°; C4 on C7 equatorial; Cl11 on C10 axial; O14 on C13 equatorial; C15 on C13 axial", "relative_energy_ev": 0.137}

### C=CC[C@@H](CS)[C@H]1CC[C@@H](Cl)C[C@@]1(O)C(C)C

{"conformer": "1", "shape": "C1-C2-C3-C4 112°; C2-C3-C4-C5 71°; C3-C4-C5-S6 -167°; C4-C5-S6-H26 69°; C3-C4-C7-C8 -57°; C4 on C7 axial; Cl11 on C10 equatorial; O14 on C13 axial; C15 on C13 equatorial", "relative_energy_ev": 0.000}
{"conformer": "2", "shape": "C1-C2-C3-C4 109°; C2-C3-C4-C5 55°; C3-C4-C5-S6 -101°; C4-C5-S6-H26 50°; C3-C4-C7-C8 28°; C4 on C7 axial; Cl11 on C10 equatorial; O14 on C13 axial; C15 on C13 equatorial", "relative_energy_ev": 0.105}
{"conformer": "3", "shape": "C1-C2-C3-C4 -113°; C2-C3-C4-C5 -56°; C3-C4-C5-S6 -54°; C4-C5-S6-H26 -63°; C3-C4-C7-C8 81°; C4 on C7 axial; Cl11 on C10 equatorial; O14 on C13 axial; C15 on C13 equatorial", "relative_energy_ev": 0.124}
{"conformer": "4", "shape": "C1-C2-C3-C4 -123°; C2-C3-C4-C5 67°; C3-C4-C5-S6 -176°; C4-C5-S6-H26 162°; C3-C4-C7-C8 -63°", "relative_energy_ev": 0.201}
{"conformer": "5", "shape": "C1-C2-C3-C4 -11°; C2-C3-C4-C5 163°; C3-C4-C5-S6 -66°; C4-C5-S6-H26 -68°; C3-C4-C7-C8 143°; C4 on C7 axial; Cl11 on C10 equatorial; O14 on C13 axial; C15 on C13 equatorial", "relative_energy_ev": 0.230}

### C=CCC(F)(F)[C@@]1(C(C)C)CCOC1

{"conformer": "1", "shape": "C1-C2-C3-C4 123°; C2-C3-C4-F5 61°; C3-C4-C7-C8 -47°; C4-C7-C8-C9 -53°", "relative_energy_ev": 0.000}
{"conformer": "2", "shape": "C1-C2-C3-C4 -124°; C2-C3-C4-F5 52°; C3-C4-C7-C8 55°; C4-C7-C8-C9 59°", "relative_energy_ev": 0.005}
{"conformer": "3", "shape": "C1-C2-C3-C4 -127°; C2-C3-C4-F5 -162°; C3-C4-C7-C8 171°; C4-C7-C8-C9 -71°", "relative_energy_ev": 0.023}
{"conformer": "4", "shape": "C1-C2-C3-C4 99°; C2-C3-C4-F5 -171°; C3-C4-C7-C8 164°; C4-C7-C8-C9 174°", "relative_energy_ev": 0.088}
{"conformer": "5", "shape": "C1-C2-C3-C4 -121°; C2-C3-C4-F5 63°; C3-C4-C7-C8 -175°; C4-C7-C8-C9 178°", "relative_energy_ev": 0.097}

### C=CC[C@@H](F)N(C)c1cnn(C(C)(C)[C@H](F)C(F)F)n1

{"conformer": "1", "shape": "C1-C2-C3-C4 4°; C2-C3-C4-F5 174°; C3-C4-N6-C7 -41°; C4-N6-C8-C9 0°; N10-N11-C12-C13 122°", "relative_energy_ev": 0.000}
{"conformer": "2", "shape": "C1-C2-C3-C4 131°; C2-C3-C4-F5 -179°; C3-C4-N6-C7 158°; C4-N6-C8-C9 -160°; N10-N11-C12-C13 -8°", "relative_energy_ev": 0.022}
{"conformer": "3", "shape": "C1-C2-C3-C4 120°; C2-C3-C4-F5 67°; C3-C4-N6-C7 165°; C4-N6-C8-C9 -143°; N10-N11-C12-C13 -5°", "relative_energy_ev": 0.050}
{"conformer": "4", "shape": "C1-C2-C3-C4 131°; C2-C3-C4-F5 177°; C3-C4-N6-C7 -47°; C4-N6-C8-C9 -5°; N10-N11-C12-C13 -63°", "relative_energy_ev": 0.051}
{"conformer": "5", "shape": "C1-C2-C3-C4 -10°; C2-C3-C4-F5 70°; C3-C4-N6-C7 -51°; C4-N6-C8-C9 -20°; N10-N11-C12-C13 1°", "relative_energy_ev": 0.097}